Calculated positions (nm), relaxed molecules. Atoms in the order of the SMILES, hydrogens last

**C=C[C@H](O/C=C/C(=C)C)C1CCC1**

31
C=C[C@H](O/C=C/C(=C)C)C1CCC1
C 0.1457 0.2124 0.0885
C 0.0584 0.1830 -0.0077
C -0.0478 0.0782 0.0049
O -0.0562 -0.0018 -0.1131
C 0.0393 -0.0959 -0.1331
C 0.1443 -0.1252 -0.0549
C 0.2395 -0.2312 -0.0864
C 0.3424 -0.2558 -0.0039
C 0.2204 -0.3112 -0.2120
C -0.1845 0.1404 0.0216
C -0.3032 0.0475 0.0551
C -0.3554 0.1568 0.1510
C -0.2132 0.2174 0.1524
H 0.2169 0.2929 0.0773
H 0.1481 0.1564 0.1810
H 0.0574 0.2393 -0.1004
H -0.0274 0.0136 0.0910
H 0.0197 -0.1493 -0.2249
H 0.1632 -0.0688 0.0353
H 0.3563 -0.1984 0.0867
H 0.4141 -0.3337 -0.0254
H 0.2980 -0.3868 -0.2210
H 0.1234 -0.3611 -0.2124
H 0.2244 -0.2471 -0.3002
H -0.2071 0.2020 -0.0656
H -0.2687 -0.0403 0.1097
H -0.3672 0.0156 -0.0267
H -0.4259 0.2229 0.1010
H -0.3977 0.1251 0.2460
H -0.1538 0.1774 0.2347
H -0.2030 0.3256 0.1509

Bonds of each atom but hydrogen, with their lengths:
C1: C2 0.1332, H14 0.1081, H15 0.1082
C2: C1 0.1332, C3 0.1497, H16 0.1085
C3: C2 0.1497, O4 0.1428, C10 0.1511, H17 0.1096
O4: C3 0.1428, C5 0.1356
C5: O4 0.1356, C6 0.1342, H18 0.1080
C6: C5 0.1342, C7 0.1459, H19 0.1080
C7: C6 0.1459, C8 0.1342, C9 0.1501
C8: C7 0.1342, H20 0.1081, H21 0.1080
C9: C7 0.1501, H22 0.1087, H23 0.1091, H24 0.1091
C10: C3 0.1511, C11 0.1544, C13 0.1545, H25 0.1091
C11: C10 0.1544, C12 0.1545, H26 0.1090, H27 0.1087
C12: C11 0.1545, C13 0.1546, H28 0.1088, H29 0.1087
C13: C10 0.1545, C12 0.1546, H30 0.1091, H31 0.1087

Angles: C1–C2–C3 124°, C2–C3–O4 111°, C2–C3–C10 111°, O4–C3–C10 106°, C3–O4–C5 118°, O4–C5–C6 128°, C5–C6–C7 123°, C6–C7–C8 120°, C6–C7–C9 119°, C8–C7–C9 121°, C3–C10–C11 118°, C3–C10–C13 118°, C11–C10–C13 88°, C10–C11–C12 88°, C11–C12–C13 88°, C10–C13–C12 88°

C3 [C@H]: H17, O4, C10 anticlockwise seen from C2
C5=C6 E: O4 and C7 on opposite sides

**C=C[C@H](C=O)N/C=C/C(=O)OC**

23
C=C[C@H](C=O)N/C=C/C(=O)OC
C -0.2163 -0.2047 -0.0094
C -0.2021 -0.1107 0.0837
C -0.0786 -0.0959 0.1688
C -0.1085 -0.1510 0.3071
O -0.0967 -0.0864 0.4081
N -0.0343 0.0396 0.1821
C 0.0362 0.1027 0.0849
C 0.0590 0.0573 -0.0400
C 0.1372 0.1411 -0.1304
O 0.1846 0.2496 -0.1053
O 0.1518 0.0815 -0.2509
C 0.2276 0.1575 -0.3450
H -0.1361 -0.2738 -0.0321
H -0.3076 -0.2140 -0.0664
H -0.2818 -0.0404 0.1049
H 0.0006 -0.1594 0.1264
H -0.1435 -0.2554 0.3086
H -0.0279 0.0734 0.2769
H 0.0762 0.1995 0.1122
H 0.0212 -0.0365 -0.0771
H 0.1797 0.2531 -0.3644
H 0.3281 0.1756 -0.3075
H 0.2308 0.0974 -0.4352

Bonds of each atom but hydrogen, with their lengths:
C1: C2 0.1331, H13 0.1083, H14 0.1080
C2: C1 0.1331, C3 0.1507, H15 0.1084
C3: C2 0.1507, C4 0.1518, N6 0.1432, H16 0.1100
C4: C3 0.1518, O5 0.1205, H17 0.1101
O5: C4 0.1205
N6: C3 0.1432, C7 0.1356, H18 0.1008
C7: N6 0.1356, C8 0.1348, H19 0.1082
C8: C7 0.1348, C9 0.1460, H20 0.1077
C9: C8 0.1460, O10 0.1210, O11 0.1352
O10: C9 0.1210
O11: C9 0.1352, C12 0.1427
C12: O11 0.1427, H21 0.1087, H22 0.1088, H23 0.1084

Angles: C1–C2–C3 123°, C2–C3–C4 108°, C2–C3–N6 114°, C4–C3–N6 109°, C3–C4–O5 123°, C3–N6–C7 122°, N6–C7–C8 127°, C7–C8–C9 118°, C8–C9–O10 127°, C8–C9–O11 111°, O10–C9–O11 123°, C9–O11–C12 114°

C3 [C@H]: H16, C4, N6 anticlockwise seen from C2
C7=C8 E: N6 and C9 on opposite sides